**Computed acidities (isolated molecules, 298.15 K, from a machine-learned potential, ±2 kJ/mol)**

CC(CCC#N)C(=O)O:

ion formed	atom	deprotonation enthalpy (kJ/mol)
CC(CCC#N)C(=O)[O-]	O	1402.6
C[C-](CCC#N)C(=O)O	C	1499.6
CC(C[CH-]C#N)C(=O)O	C	1516.3

CC(=O)NCC(=O)OCC#N:

ion formed	atom	deprotonation enthalpy (kJ/mol)
CC(=O)[N-]CC(=O)OCC#N	N	1448.1
CC(=O)N[CH-]C(=O)OCC#N	C	1454.4
CC(=O)NCC(=O)O[CH-]C#N	C	1494.7
[CH2-]C(=O)NCC(=O)OCC#N	C	1528.1

O=S(=O)(NCS)c1cccc(F)c1:

ion formed	atom	deprotonation enthalpy (kJ/mol)
O=S(=O)(NC[S-])c1cccc(F)c1	S	1388.1
O=S(=O)([N-]CS)c1cccc(F)c1	N	1391.3

NCOC(=O)C(N)C=O:

ion formed	atom	deprotonation enthalpy (kJ/mol)
NCOC(=O)[C-](N)C=O	C	1413.4
[NH-]C(C=O)C(=O)OCN	N	1569.0

c1ccc(CNc2nn[nH]n2)cc1:

ion formed	atom	deprotonation enthalpy (kJ/mol)
c1ccc(CNc2nn[n-]n2)cc1	N	1389.5
c1ccc(C[N-]c2nn[nH]n2)cc1	N	1491.1

CCCOC(=O)CCC:

ion formed	atom	deprotonation enthalpy (kJ/mol)
CC[CH-]C(=O)OCCC	C	1552.4